**Conformers (computed, isolated molecules, atoms numbered as in the SMILES, hydrogens last, ±0.1 kcal/mol)**

**NN[C@H]1Cc2[nH]ccc2N1C(=O)Oc1cccnc1**

conformer	shape	relative energy (kcal/mol)
1	H20-N1-N2-C3 158°; N1-N2-C3-C4 -62°; C9-N10-C11-O12 -176°; N10-C11-O13-C14 180°; C11-O13-C14-C15 -128°	0.00
2	H20-N1-N2-C3 -32°; N1-N2-C3-C4 -69°; C9-N10-C11-O12 8°; N10-C11-O13-C14 -178°; C11-O13-C14-C15 -52°	1.18
3	H20-N1-N2-C3 160°; N1-N2-C3-C4 -61°; C9-N10-C11-O12 8°; N10-C11-O13-C14 -175°; C11-O13-C14-C15 -126°	1.70
4	H20-N1-N2-C3 22°; N1-N2-C3-C4 177°; C9-N10-C11-O12 -171°; N10-C11-O13-C14 176°; C11-O13-C14-C15 124°; hydrogen bond N1-H···O12 2.17 Å	1.94
5	H20-N1-N2-C3 87°; N1-N2-C3-C4 73°; C9-N10-C11-O12 178°; N10-C11-O13-C14 177°; C11-O13-C14-C15 127°	2.67

**NN[C@H]1Cc2c1ccc(O)c2OC(=O)c1csc(CO)c1**

conformer	shape	relative energy (kcal/mol)
1	H22-N1-N2-C3 34°; N1-N2-C3-C4 -164°; C8-C9-O10-H30 179°; C9-C11-O12-C13 -133°; C11-O12-C13-O14 3°	0.00
2	H22-N1-N2-C3 34°; N1-N2-C3-C4 -165°; C8-C9-O10-H30 180°; C9-C11-O12-C13 -133°; C11-O12-C13-O14 4°	0.26
3	H22-N1-N2-C3 85°; N1-N2-C3-C4 -174°; C8-C9-O10-H30 180°; C9-C11-O12-C13 134°; C11-O12-C13-O14 -3°	0.75
4	H22-N1-N2-C3 -31°; N1-N2-C3-C4 65°; C8-C9-O10-H30 -179°; C9-C11-O12-C13 133°; C11-O12-C13-O14 -2°	0.82
5	H22-N1-N2-C3 85°; N1-N2-C3-C4 -167°; C8-C9-O10-H30 180°; C9-C11-O12-C13 134°; C11-O12-C13-O14 -3°	1.49

**NN[C@H]1Cc2cccnc2C1**

conformer	shape	relative energy (kcal/mol)
1	H12-N1-N2-C3 31°; N1-N2-C3-C4 72°	0.00
2	H12-N1-N2-C3 85°; N1-N2-C3-C4 170°	0.00
3	H12-N1-N2-C3 148°; N1-N2-C3-C4 59°	0.46
4	H12-N1-N2-C3 31°; N1-N2-C3-C4 -178°	0.50
5	H12-N1-N2-C3 -157°; N1-N2-C3-C4 178°	0.77

**NN[C@H]1Cc2nonc21**

conformer	shape	relative energy (kcal/mol)
1	H10-N1-N2-C3 -85°; N1-N2-C3-C4 -60°	0.00
2	H10-N1-N2-C3 35°; N1-N2-C3-C4 -164°	0.68
3	H10-N1-N2-C3 85°; N1-N2-C3-C4 -67°	0.85
4	H10-N1-N2-C3 84°; N1-N2-C3-C4 -172°	1.00
5	H10-N1-N2-C3 -153°; N1-N2-C3-C4 79°	2.01

**NN[C@H]1Cc2onnc2[C@H](COc2ccccc2)N1**

conformer	shape	relative energy (kcal/mol)
1	H20-N1-N2-C3 -32°; N1-N2-C3-C4 170°; C9-C10-C11-O12 177°; C10-C11-O12-C13 -179°; C11-O12-C13-C14 -1°	0.00
2	H20-N1-N2-C3 149°; N1-N2-C3-C4 174°; C9-C10-C11-O12 178°; C10-C11-O12-C13 -78°; C11-O12-C13-C14 -5°	0.45
3	H20-N1-N2-C3 94°; N1-N2-C3-C4 -71°; C9-C10-C11-O12 -179°; C10-C11-O12-C13 86°; C11-O12-C13-C14 -138°	1.63
4	H20-N1-N2-C3 141°; N1-N2-C3-C4 169°; C9-C10-C11-O12 -65°; C10-C11-O12-C13 -179°; C11-O12-C13-C14 178°; hydrogen bond N1-H···N19 2.27 Å	2.08
5	H20-N1-N2-C3 -34°; N1-N2-C3-C4 170°; C9-C10-C11-O12 173°; C10-C11-O12-C13 -180°; C11-O12-C13-C14 -177°	3.09

**NN[C@H]1Cc2onnc2[C@@H](COc2ccccc2)N1**

conformer	shape	relative energy (kcal/mol)
1	H20-N1-N2-C3 28°; N1-N2-C3-C4 -180°; C9-C10-C11-O12 62°; C10-C11-O12-C13 180°; C11-O12-C13-C14 -1°	0.00
2	H20-N1-N2-C3 152°; N1-N2-C3-C4 -71°; C9-C10-C11-O12 62°; C10-C11-O12-C13 179°; C11-O12-C13-C14 0°	0.01
3	H20-N1-N2-C3 94°; N1-N2-C3-C4 -72°; C9-C10-C11-O12 -179°; C10-C11-O12-C13 -177°; C11-O12-C13-C14 177°	0.92
4	H20-N1-N2-C3 28°; N1-N2-C3-C4 -179°; C9-C10-C11-O12 -174°; C10-C11-O12-C13 -180°; C11-O12-C13-C14 -3°	2.20
5	H20-N1-N2-C3 28°; N1-N2-C3-C4 -179°; C9-C10-C11-O12 59°; C10-C11-O12-C13 103°; C11-O12-C13-C14 -145°	2.95